**Tautomers (calculated, isolated molecules, 298.15 K, ±0.03 eV)**

tautomer A	tautomer B	ΔH (A to B) (eV)	ΔG (A to B) (eV)
C=Cc1cccc(C(O)=NCC(C)(C)C)c1	C=Cc1cccc(C(=O)NCC(C)(C)C)c1	-0.570	-0.561
C=Cc1cccc(C(O)=NCC(F)(F)F)c1	C=Cc1cccc(C(=O)NCC(F)(F)F)c1	-0.604	-0.602
C=Cc1cccc(C(O)=NCC)c1	C=Cc1cccc(C(=O)NCC)c1	-0.593	-0.599
C=Cc1cccc(C(O)=NCC2CC2)c1	C=Cc1cccc(C(=O)NCC2CC2)c1	-0.585	-0.593